## Bond strengths of COc1ncc(C(C)(C)C)cn1 (computed, gas phase, 298.15 K, ±0.02 eV)

bond  radicals formed                 bond dissociation enthalpy (eV)
C-O   C[O] + CC(C)(C)c1cn[c]nc1       4.643
C-H   COc1n[c]c(C(C)(C)C)cn1 + [H]    4.533
C-H   [CH2]C(C)(C)c1cnc(OC)nc1 + [H]  4.430
C-C   COc1nc[c]cn1 + C[C](C)C         4.403
C-H   [CH2]Oc1ncc(C(C)(C)C)cn1 + [H]  4.267
C-O   [CH3] + CC(C)(C)c1cnc([O])nc1   3.370
C-C   COc1ncc([C](C)C)cn1 + [CH3]     3.326